Geometry (computed, gas phase, Å, at the energy minimum)

37
C13H22F2
H 2.1829 1.9649 0.7600
H 0.2263 -2.7651 -0.3027
H -1.0024 -3.8119 0.3363
H 0.9951 0.8336 2.4671
C 0.2789 0.9783 0.4667
F 0.1222 3.0680 1.5783
H 1.1868 -1.3698 2.8380
C 1.7138 1.3152 0.0202
C -1.7978 -1.9951 -0.4499
F -1.7571 2.0993 1.0430
C 1.7932 1.9476 -1.3691
C -0.4738 2.2922 0.6255
H 1.3477 2.9454 -1.3540
C -0.6948 -2.7659 0.2856
C 0.3056 0.2703 1.8362
H -2.7709 -2.3442 -0.0968
C -0.3303 0.7426 -2.0033
H 2.8405 2.0907 -1.6391
C 0.7285 -1.2071 1.8611
H -1.7499 -2.2438 -1.5136
H -2.5043 0.0011 -0.8573
H 1.5245 -1.3950 1.1348
H -0.7715 0.0503 -2.7243
H -0.0110 -3.1585 2.2603
C 1.0945 1.0911 -2.4205
H 1.0992 1.5984 -3.3863
H -1.2731 -1.9591 2.2159
C -0.3540 0.0884 -0.6215
H 0.3401 -0.7538 -0.6944
H 2.2813 0.3804 0.0135
H 1.6559 0.1607 -2.5485
H -0.5239 2.8859 -0.2838
H -0.9628 1.6353 -2.0155
C -0.3622 -2.2865 1.7060
H -0.6707 0.3581 2.3157
C -1.7303 -0.4843 -0.2590
H -1.9761 -0.2579 0.7755

Structure: FC(F)[C@@]12CCCCCC[C@H]1CCCC2